**Deprotonation enthalpies of CC(=O)CN(C)C(=O)CCN (calculated, gas phase, 298.15 K, from a machine-learned potential, ±2 kJ/mol)**

ion formed,atom,deprotonation enthalpy (kJ/mol)
CC(=O)[CH-]N(C)C(=O)CCN,C,1475
[CH2-]C(=O)CN(C)C(=O)CCN,C,1504
CC(=O)CN(C)C(=O)[CH-]CN,C,1519
CC(=O)CN(C)C(=O)CC[NH-],N,1597